## Enthalpies of homolysis, calculated (gas phase, 298.15 K, some bonds left out, ±0.5 kcal/mol)

### O=C(O)n1ccc(F)c1

bond,radicals formed,enthalpy of homolysis (kcal/mol)
C-N,O=[C]O + FC1=C[N]C=C1,86.7
C-O,O=[C]n1ccc(F)c1 + [OH] (hydroxyl radical),111.0
O-H,[O]C(=O)n1ccc(F)c1 + [H] (hydrogen atom),111.5
C-H,O=C(O)n1c[c]c(F)c1 + [H] (hydrogen atom),121.2
C-H,O=C(O)n1[c]cc(F)c1 + [H] (hydrogen atom),121.4
C-H,O=C(O)n1[c]c(F)cc1 + [H] (hydrogen atom),123.2
C-F,O=C(O)n1c[c]cc1 + [F] (fluorine atom),127.8

### O=C(O)n1cccn1

bond,radicals formed,enthalpy of homolysis (kcal/mol)
C-N,O=[C]O + C1=C[N]N=C1,103.2
C-O,O=[C]n1cccn1 + [OH] (hydroxyl radical),114.0
O-H,[O]C(=O)n1cccn1 + [H] (hydrogen atom),114.6
C-H,O=C(O)n1cc[c]n1 + [H] (hydrogen atom),117.9
C-H,O=C(O)n1c[c]cn1 + [H] (hydrogen atom),121.2
C-H,O=C(O)n1[c]ccn1 + [H] (hydrogen atom),122.2

### O=C(O)n1ccnn1

bond,radicals formed,enthalpy of homolysis (kcal/mol)
C-N,O=[C]O + C1=CN=N[N]1,99.2
C-O,O=[C]n1ccnn1 + [OH] (hydroxyl radical),113.6
O-H,[O]C(=O)n1ccnn1 + [H] (hydrogen atom),115.0
C-H,O=C(O)n1c[c]nn1 + [H] (hydrogen atom),120.8
C-H,O=C(O)n1[c]cnn1 + [H] (hydrogen atom),123.6

### O=C(O)n1cnc(O)n1

bond,radicals formed,enthalpy of homolysis (kcal/mol)
C-N,O=[C]O + OC1=N[N]C=N1,92.2
O-H,[O]c1ncn(C(=O)O)n1 + [H] (hydrogen atom),93.3
C-O,O=[C]n1cnc(O)n1 + [OH] (hydroxyl radical),113.9
O-H,[O]C(=O)n1cnc(O)n1 + [H] (hydrogen atom),115.1
C-H,O=C(O)n1[c]nc(O)n1 + [H] (hydrogen atom),120.9
C-O,O=C(O)n1cn[c]n1 + [OH] (hydroxyl radical),122.1

### O=C(O)n1cncn1

bond,radicals formed,enthalpy of homolysis (kcal/mol)
C-N,O=[C]O + C1=NC=N[N]1,100.4
C-O,O=[C]n1cncn1 + [OH] (hydroxyl radical),113.6
O-H,[O]C(=O)n1cncn1 + [H] (hydrogen atom),114.6
C-H,O=C(O)n1cn[c]n1 + [H] (hydrogen atom),119.4
C-H,O=C(O)n1[c]ncn1 + [H] (hydrogen atom),120.6

### O=C(O)n1nccn1

bond,radicals formed,enthalpy of homolysis (kcal/mol)
C-O,O=[C]n1nccn1 + [OH] (hydroxyl radical),111.5
O-H,[O]C(=O)n1nccn1 + [H] (hydrogen atom),112.2
C-H,O=C(O)n1n[c]cn1 + [H] (hydrogen atom),120.0

### O=C(S)C1CCCCC1

bond,radicals formed,enthalpy of homolysis (kcal/mol)
C-S,O=[C]C1CCCCC1 + [SH] (sulfanyl radical),74.7
C-C,O=[C]S + [CH]1CCCCC1,81.1
S-H,O=C([S])C1CCCCC1 + [H] (hydrogen atom),88.6
C-H,O=C(S)[C]1CCCCC1 + [H] (hydrogen atom),89.4
C-H,O=C(S)C1C[CH]CCC1 + [H] (hydrogen atom),99.1
C-H,O=C(S)C1CC[CH]CC1 + [H] (hydrogen atom),99.3
C-H,O=C(S)C1[CH]CCCC1 + [H] (hydrogen atom),99.6

### O=C(S)c1ncno1

bond,radicals formed,enthalpy of homolysis (kcal/mol)
C-S,O=[C]c1ncno1 + [SH] (sulfanyl radical),77.4
S-H,O=C([S])c1ncno1 + [H] (hydrogen atom),89.4
C-C,O=[C]S + [c]1ncno1,96.2
C-H,O=C(S)c1n[c]no1 + [H] (hydrogen atom),119.9